## Reaction enthalpies from bond strengths, calculated (gas phase, 298.15 K, bond dissociation enthalpies in kJ/mol, ±1.7 kJ/mol)

CCC=N + water (O) → CCC=NO + hydrogen ([H][H]): ΔH 177.4 kJ/mol
  broken: N-H in CCC=N 373.2, O-H in water (O) 496.4
  formed: N-O in CCC=NO 256.8, H-H in hydrogen ([H][H]) 435.4